One bond to hydrogen stretched or pressed, calculated positions (Å) and forces (eV/Å, ±0.009). Atoms in the order of the SMILES, hydrogens last

molecule	bond	relaxed length (Å)	length (Å)	force on H, away from its neighbour (eV/Å)	energy above the relaxed shape (eV)
C/N=C(\CCO)C(F)F	C1–H11	1.092	0.962	6.284	0.361
C=C[C@H](CC#N)O/C=C\[SiH3]	Si10–H20	1.476	1.358	2.809	0.152
N=C(CC1CC1)OCc1cccs1	C3–H16	1.093	1.006	3.628	0.145
C=CCOCCC(=O)O	C3–H14	1.096	0.964	6.193	0.358
C=C[C@H](OC(=O)CCCl)C(N)=O	N11–H22	1.003	1.205	-5.148	0.634
CN(C)/C=C/C=N/CO	C5–H17	1.080	1.296	-4.250	0.560
C=CCC[C@H](Cl)[S@](C)=O	C1–H11	1.080	1.297	-4.209	0.557

C/N=C(\CCO)C(F)F

atom x y z Fx Fy Fz
C1 -0.631 -2.061 0.766 5.413 -1.243 -2.149
N2 0.319 -1.067 1.247 0.124 0.076 -0.017
C3 0.251 0.120 0.799 0.023 -0.068 0.040
C4 -0.719 0.695 -0.202 0.025 0.007 -0.010
C5 -0.173 0.735 -1.620 -0.023 0.013 -0.033
O6 0.040 -0.605 -2.046 0.000 0.002 0.001
C7 1.255 1.068 1.399 -0.020 0.000 -0.018
F8 1.980 1.685 0.422 0.010 -0.002 -0.002
F9 0.609 2.060 2.071 -0.007 0.016 0.015
H10 -0.670 -2.087 -0.321 0.096 -0.043 -0.021
H11 -1.510 -1.867 1.104 -5.734 1.296 2.221
H12 -0.332 -3.033 1.142 0.105 -0.046 -0.050
H13 -1.641 0.115 -0.195 -0.021 -0.001 -0.002
H14 -0.962 1.715 0.100 -0.005 -0.003 -0.001
H15 -0.906 1.229 -2.264 0.017 -0.009 0.013
H16 0.756 1.303 -1.650 -0.002 0.002 0.005
H17 0.521 -0.588 -2.874 -0.001 0.001 0.003
H18 1.933 0.558 2.077 -0.001 0.001 0.005

C=C[C@H](CC#N)O/C=C\[SiH3]

atom x y z Fx Fy Fz
C1 0.133 2.298 -1.893 0.013 -0.018 0.024
C2 0.465 1.640 -0.785 -0.009 0.017 -0.013
C3 -0.502 0.803 -0.010 0.004 -0.016 -0.007
C4 -0.782 1.375 1.379 0.009 0.008 -0.008
C5 -1.459 2.666 1.298 0.004 -0.002 0.005
N6 -2.005 3.681 1.212 -0.006 0.009 -0.003
O7 0.025 -0.497 0.255 -0.011 0.025 0.015
C8 0.183 -1.298 -0.837 0.001 -0.039 -0.012
C9 0.578 -2.564 -0.691 0.016 0.005 -0.025
Si10 0.917 -3.309 0.973 2.182 -0.161 -1.573
H11 -0.869 2.241 -2.297 -0.008 0.004 -0.002
H12 0.845 2.920 -2.413 0.008 0.004 -0.007
H13 1.468 1.700 -0.377 -0.008 -0.001 -0.003
H14 -1.443 0.713 -0.561 0.014 0.005 0.008
H15 -1.405 0.676 1.934 -0.005 -0.007 0.009
H16 0.157 1.491 1.920 -0.007 -0.003 -0.004
H17 -0.027 -0.828 -1.791 -0.004 0.007 -0.003
H18 0.686 -3.137 -1.602 0.003 0.011 -0.018
H19 2.037 -2.623 1.648 0.038 -0.002 -0.017
H20 -0.176 -3.226 1.774 -2.264 0.174 1.654
H21 1.270 -4.730 0.796 0.031 -0.017 -0.022

N=C(CC1CC1)OCc1cccs1

atom x y z Fx Fy Fz
N1 1.408 -0.222 1.402 -0.049 -0.004 -0.004
C2 0.853 -0.016 0.280 0.068 0.064 0.071
C3 1.477 0.012 -1.090 1.309 2.591 1.748
C4 2.974 -0.096 -1.083 0.072 0.086 0.060
C5 3.612 -1.451 -0.938 -0.009 0.014 -0.022
C6 3.664 -0.728 -2.256 -0.007 -0.004 0.028
O7 -0.472 0.213 0.186 0.000 -0.011 -0.005
C8 -1.190 0.168 1.428 -0.004 -0.007 0.009
C9 -2.631 0.382 1.136 0.018 -0.011 0.000
C10 -3.400 1.460 1.477 0.035 0.015 0.029
C11 -4.750 1.335 1.051 -0.056 0.022 -0.013
C12 -4.977 0.162 0.390 0.010 -0.004 0.001
S13 -3.559 -0.791 0.288 -0.017 0.005 -0.004
H14 2.399 -0.388 1.262 0.014 0.003 -0.007
H15 1.152 0.929 -1.586 0.036 0.042 0.052
H16 1.080 -0.745 -1.620 -1.419 -2.739 -1.910
H17 3.496 0.730 -0.616 -0.002 -0.020 -0.010
H18 2.950 -2.300 -0.858 0.000 -0.009 0.002
H19 4.526 -1.530 -0.370 0.001 -0.006 0.004
H20 3.041 -1.099 -3.056 -0.002 -0.006 -0.012
H21 4.611 -0.318 -2.570 -0.006 0.001 -0.003
H22 -0.819 0.948 2.091 -0.001 0.001 0.001
H23 -0.999 -0.792 1.907 -0.002 0.009 -0.004
H24 -3.006 2.309 2.017 -0.008 -0.011 -0.010
H25 -5.513 2.080 1.222 0.022 -0.023 -0.003
H26 -5.896 -0.188 -0.047 -0.003 0.002 0.003

C=CCOCCC(=O)O

atom x y z Fx Fy Fz
C1 2.759 0.226 -1.600 -0.039 -0.031 0.001
C2 1.492 0.371 -1.982 -0.034 0.124 -0.076
C3 0.467 -0.716 -1.892 -2.349 4.847 -2.321
O4 -0.659 -0.338 -1.117 -0.145 0.110 0.057
C5 -0.359 -0.251 0.261 -0.014 -0.025 -0.005
C6 -1.635 0.149 0.963 0.028 -0.008 0.012
C7 -1.447 0.253 2.448 -0.011 0.003 0.005
O8 -0.454 -0.052 3.055 -0.004 0.006 -0.004
O9 -2.550 0.736 3.057 0.009 -0.013 -0.022
H10 3.474 1.030 -1.695 0.010 0.001 0.006
H11 3.114 -0.709 -1.187 0.010 0.002 -0.001
H12 1.148 1.316 -2.386 0.017 0.022 0.004
H13 0.070 -0.944 -2.881 -0.016 0.087 -0.030
H14 0.867 -1.516 -1.533 2.538 -5.138 2.349
H15 -0.001 -1.216 0.635 0.002 0.001 0.020
H16 0.428 0.484 0.448 0.004 0.007 -0.001
H17 -1.997 1.106 0.589 -0.003 0.003 -0.012
H18 -2.422 -0.580 0.768 -0.006 0.004 -0.004
H19 -2.348 0.759 4.000 0.003 -0.001 0.021

C=C[C@H](OC(=O)CCCl)C(N)=O

atom x y z Fx Fy Fz
C1 1.497 -2.387 -1.100 -0.007 -0.011 0.005
C2 1.830 -1.139 -1.416 0.005 0.002 -0.015
C3 1.164 0.081 -0.860 -0.048 -0.017 0.033
O4 -0.012 -0.274 -0.121 0.001 -0.013 0.002
C5 0.010 -0.061 1.209 -0.024 -0.001 0.003
O6 0.939 0.396 1.817 0.019 0.011 0.008
C7 -1.304 -0.444 1.842 -0.004 -0.010 0.003
C8 -1.958 0.773 2.462 0.006 0.011 -0.041
Cl9 -2.392 1.964 1.195 0.001 -0.011 0.010
C10 0.812 1.062 -1.977 -0.059 0.238 -0.234
N11 -0.447 1.542 -1.973 -1.107 3.272 -3.267
O12 1.664 1.374 -2.786 0.060 -0.032 0.004
H13 2.027 -3.223 -1.532 -0.001 0.013 -0.002
H14 0.692 -2.605 -0.413 0.004 0.002 -0.009
H15 2.628 -0.924 -2.113 -0.006 0.000 0.005
H16 1.848 0.607 -0.192 0.004 0.010 -0.001
H17 -1.961 -0.907 1.111 0.004 0.004 0.007
H18 -1.090 -1.160 2.637 0.004 0.004 -0.004
H19 -1.281 1.277 3.143 0.010 0.006 0.007
H20 -2.879 0.513 2.971 -0.017 -0.007 0.014
H21 -1.099 1.295 -1.252 -0.130 0.094 -0.015
H22 -0.735 2.378 -2.791 1.290 -3.563 3.485

CN(C)/C=C/C=N/CO

atom x y z Fx Fy Fz
C1 0.646 -0.028 -2.728 0.013 0.008 -0.047
N2 1.450 -0.397 -1.587 0.041 -0.031 -0.017
C3 2.360 -1.505 -1.795 -0.002 0.020 0.008
C4 0.906 -0.248 -0.344 -0.131 0.096 -0.235
C5 -0.259 0.364 -0.033 -2.317 1.364 -2.604
C6 -0.657 0.504 1.345 -0.197 0.130 -0.176
N7 -1.752 1.060 1.695 -0.006 0.010 0.058
C8 -2.026 1.126 3.109 0.010 -0.044 -0.001
O9 -3.258 0.503 3.394 0.001 0.000 -0.008
H10 0.309 1.002 -2.626 0.012 -0.018 -0.013
H11 1.253 -0.107 -3.627 0.010 -0.004 0.006
H12 -0.234 -0.672 -2.836 0.003 0.008 0.003
H13 2.974 -1.641 -0.908 0.002 0.003 0.010
H14 3.014 -1.286 -2.636 0.000 0.000 0.003
H15 1.832 -2.442 -1.999 -0.013 -0.007 -0.003
H16 1.519 -0.648 0.457 -0.018 0.008 0.029
H17 -1.058 0.841 -0.935 2.578 -1.559 2.998
H18 0.035 0.103 2.097 0.024 -0.017 -0.025
H19 -1.274 0.609 3.714 -0.014 0.006 0.000
H20 -2.054 2.180 3.399 0.002 0.022 0.001
H21 -3.858 0.762 2.690 0.005 0.003 0.011

C=CCC[C@H](Cl)[S@](C)=O

atom x y z Fx Fy Fz
C1 1.794 -1.511 2.210 1.027 0.657 3.583
C2 1.928 -0.580 1.267 0.110 0.170 0.202
C3 1.537 -0.769 -0.166 -0.032 -0.079 0.033
C4 0.408 0.173 -0.593 -0.020 0.016 0.000
C5 -0.857 -0.043 0.205 0.005 -0.014 -0.009
Cl6 -1.661 -1.585 -0.180 0.002 0.005 0.001
S7 -2.083 1.309 0.051 -0.012 -0.002 -0.017
C8 -2.318 1.261 -1.729 0.014 -0.006 0.011
O9 -1.320 2.546 0.341 0.003 0.003 0.007
H10 1.395 -2.490 1.976 0.041 0.002 0.193
H11 2.144 -1.286 3.438 -1.138 -0.735 -3.985
H12 2.326 0.395 1.535 -0.015 -0.021 -0.018
H13 2.397 -0.575 -0.809 0.016 -0.005 -0.001
H14 1.235 -1.805 -0.330 -0.002 0.004 -0.012
H15 0.200 0.035 -1.654 0.005 -0.001 0.005
H16 0.703 1.214 -0.437 0.003 0.002 -0.001
H17 -0.643 -0.064 1.273 0.004 -0.002 0.013
H18 -3.095 1.989 -1.945 -0.009 0.014 0.000
H19 -1.391 1.554 -2.214 -0.001 -0.001 0.001
H20 -2.640 0.268 -2.034 0.000 -0.007 -0.005